Computed enthalpies of isomers of C10H10F3NOSi (isolated molecules, 298.15 K, from a machine-learned potential, ±1.1 kJ/mol)

isomer: ΔH relative to the lowest isomer listed (kJ/mol)
O=C1N[C@H](c2ccc(C(F)(F)F)cc2)[C@H]1[SiH3]: 0.0
O=C1N[C@H](c2ccc(C(F)(F)F)cc2)[C@@H]1[SiH3]: 1.2